Electron affinities of radicals, calculated (gas phase, 298.15 K, ±0.02 eV):

radical: anion | electron affinity (eV)
[CH2]C(=O)Nc1cc(CO)oc1C=O: [CH2-]C(=O)Nc1cc(CO)oc1C=O | 2.323
CC(=O)[N]c1cc(CO)oc1C=O: CC(=O)[N-]c1cc(CO)oc1C=O | 3.225
CC(=O)Nc1cc(C[O])oc1C=O: CC(=O)Nc1cc(C[O-])oc1C=O | 2.573
[CH2]C(=O)Nc1cc(F)oc1-c1ccccc1: [CH2-]C(=O)Nc1cc(F)oc1-c1ccccc1 | 2.172
CC(=O)[N]c1cc(F)oc1-c1ccccc1: CC(=O)[N-]c1cc(F)oc1-c1ccccc1 | 2.730